Computed conformers (isolated molecules, atoms numbered as in the SMILES, hydrogens last, from a machine-learned potential, ±0.1 kcal/mol):

N[C@H]1CCCCO[C@H]1[C@@H](CF)CS:

conformer	shape	relative energy (kcal/mol)
1	H14-N1-C2-C3 54°; O7-C8-C9-C10 177°; C8-C9-C10-F11 172°; C8-C9-C12-S13 -65°; C9-C12-S13-H31 -77°	0.00
2	H14-N1-C2-C3 159°; O7-C8-C9-C10 -177°; C8-C9-C10-F11 -79°; C8-C9-C12-S13 -64°; C9-C12-S13-H31 76°	2.01
3	H14-N1-C2-C3 -69°; O7-C8-C9-C10 176°; C8-C9-C10-F11 53°; C8-C9-C12-S13 -55°; C9-C12-S13-H31 -56°	2.14
4	H14-N1-C2-C3 34°; O7-C8-C9-C10 -175°; C8-C9-C10-F11 -74°; C8-C9-C12-S13 167°; C9-C12-S13-H31 -66°	2.73
5	H14-N1-C2-C3 176°; O7-C8-C9-C10 -62°; C8-C9-C10-F11 -59°; C8-C9-C12-S13 175°; C9-C12-S13-H31 79°	3.69

N[C@H]1CCCCO[C@@H]1[C@H](CF)CS:

conformer	shape	relative energy (kcal/mol)
1	H14-N1-C2-C3 37°; O7-C8-C9-C10 64°; C8-C9-C10-F11 57°; C8-C9-C12-S13 -90°; C9-C12-S13-H31 -69°	0.00
2	H14-N1-C2-C3 -66°; O7-C8-C9-C10 64°; C8-C9-C10-F11 61°; C8-C9-C12-S13 -168°; C9-C12-S13-H31 -179°	1.12
3	H14-N1-C2-C3 -75°; O7-C8-C9-C10 57°; C8-C9-C10-F11 168°; C8-C9-C12-S13 -92°; C9-C12-S13-H31 -72°	1.66
4	H14-N1-C2-C3 54°; O7-C8-C9-C10 58°; C8-C9-C10-F11 168°; C8-C9-C12-S13 75°; C9-C12-S13-H31 -49°	1.98
5	H14-N1-C2-C3 65°; O7-C8-C9-C10 -175°; C8-C9-C10-F11 -60°; C8-C9-C12-S13 -173°; C9-C12-S13-H31 -80°	1.99

N[C@H]1CCCCS[C@H](NS(=O)(=O)c2cccc3ccccc23)C1:

conformer	shape	relative energy (kcal/mol)
1	H24-N1-C2-C3 58°; S7-C8-N9-S10 133°; C8-N9-S10-O11 56°; N9-S10-C13-C14 109°	0.00
2	H24-N1-C2-C3 164°; S7-C8-N9-S10 71°; C8-N9-S10-O11 157°; N9-S10-C13-C14 122°	0.09
3	H24-N1-C2-C3 173°; S7-C8-N9-S10 140°; C8-N9-S10-O11 51°; N9-S10-C13-C14 114°	1.25
4	H24-N1-C2-C3 54°; S7-C8-N9-S10 104°; C8-N9-S10-O11 53°; N9-S10-C13-C14 -90°	1.48
5	H24-N1-C2-C3 179°; S7-C8-N9-S10 104°; C8-N9-S10-O11 54°; N9-S10-C13-C14 108°	1.52

N[C@H]1CCCCS[C@@H](NS(=O)(=O)c2cccc3ccccc23)C1:

conformer	shape	relative energy (kcal/mol)
1	H24-N1-C2-C3 -31°; S7-C8-N9-S10 -119°; C8-N9-S10-O11 -176°; N9-S10-C13-C14 111°; hydrogen bond N9-H···N1 2.04 Å	0.00
2	H24-N1-C2-C3 176°; S7-C8-N9-S10 -102°; C8-N9-S10-O11 -52°; N9-S10-C13-C14 -110°	0.94
3	H24-N1-C2-C3 47°; S7-C8-N9-S10 -158°; C8-N9-S10-O11 33°; N9-S10-C13-C14 119°; hydrogen bond N1-H···O12 2.28 Å; hydrogen bond N9-H···N1 2.13 Å	1.84
4	H24-N1-C2-C3 -69°; S7-C8-N9-S10 -150°; C8-N9-S10-O11 -57°; N9-S10-C13-C14 -110°	1.96
5	H24-N1-C2-C3 63°; S7-C8-N9-S10 -129°; C8-N9-S10-O11 39°; N9-S10-C13-C14 113°	2.28

N[C@H]1CCCCS[C@H]1C(=O)c1ccccc1:

conformer	shape	relative energy (kcal/mol)
1	H17-N1-C2-C3 65°; S7-C8-C9-O10 101°; C8-C9-C11-C12 -177°	0.00
2	H17-N1-C2-C3 177°; S7-C8-C9-O10 99°; C8-C9-C11-C12 5°	0.83

N[C@H]1CCCN(C(F)(F)C(F)F)C1:

conformer	shape	relative energy (kcal/mol)
1	H14-N1-C2-C3 -62°; C5-N6-C7-F8 72°; N6-C7-C10-F11 -43°; N1 on C2 equatorial; C7 on N6 equatorial	0.00
2	H14-N1-C2-C3 172°; C5-N6-C7-F8 -170°; N6-C7-C10-F11 -59°; N1 on C2 equatorial; C7 on N6 equatorial	0.40
3	H14-N1-C2-C3 46°; C5-N6-C7-F8 57°; N6-C7-C10-F11 77°; N1 on C2 axial; C7 on N6 equatorial	0.44
4	H14-N1-C2-C3 -77°; C5-N6-C7-F8 173°; N6-C7-C10-F11 162°; N1 on C2 axial; C7 on N6 equatorial	1.43
5	H14-N1-C2-C3 65°; C5-N6-C7-F8 -163°; N6-C7-C10-F11 -176°; N1 on C2 equatorial; C7 on N6 equatorial	1.60